Distorted molecules: calculated positions (Å) and forces (kcal/mol/Å, ±0.2); atoms in the order of the SMILES, hydrogens last

NCO[SiH2]C1CCC1:

Energy above the relaxed shape: 25.1 kcal/mol

21
positions, forces
N 2.267 0.135 -2.777 -11.5 34.3 -47.3
C 2.020 -0.833 -1.803 30.0 59.9 58.1
O 0.994 -0.343 -0.897 1.4 -48.1 18.1
Si 0.496 -1.404 0.356 28.0 93.7 8.7
C -0.780 -0.339 1.238 -25.4 -81.5 21.9
C -1.977 0.187 0.430 -53.0 -21.0 12.0
C -2.033 1.444 1.308 55.4 2.1 4.2
C -0.525 1.052 1.662 35.8 76.4 12.9
H 2.547 1.036 -2.409 1.6 -6.2 5.4
H 1.427 0.341 -3.375 26.9 -14.2 22.9
H 1.783 -1.682 -2.301 -32.1 -64.9 -27.5
H 2.969 -1.068 -1.229 -21.8 12.0 -10.0
H 0.018 -2.577 -0.173 -19.9 -47.6 -19.5
H 1.654 -1.648 1.269 -3.8 -3.8 -5.2
H -1.208 -0.991 2.133 18.6 30.5 -34.5
H -2.940 -0.399 0.510 26.6 7.2 -15.1
H -1.677 0.395 -0.584 -4.9 3.2 -9.4
H -2.122 2.420 0.866 -6.7 6.0 -9.4
H -2.648 1.404 2.197 -5.8 -9.2 0.5
H 0.252 1.611 0.937 -40.0 -27.2 37.1
H -0.228 1.218 2.731 0.6 -1.6 -23.7

Bond to hydrogen, length, relaxed length, force on H away from its neighbour:
N1–H9 1.013 1.010 -3.1
N1–H10 1.051 1.011 -37.3
C2–H11 1.012 1.092 75.5
C2–H12 1.134 1.092 -25.8
Si4–H13 1.373 1.483 55.1
Si4–H14 1.495 1.483 -5.5
C5–H15 1.187 1.093 -49.5
C6–H16 1.130 1.087 -27.5
C6–H17 1.078 1.091 8.1
C7–H18 1.075 1.088 9.9
C7–H19 1.082 1.089 4.0
C8–H20 1.201 1.090 -60.9
C8–H21 1.122 1.087 -22.7

O=C[C@H]1C=C[C@H](C2CCC2)C=C1:

Energy above the relaxed shape: 15.1 kcal/mol

26
positions, forces
O 0.597 2.700 4.236 0.3 2.8 -1.7
C 0.357 1.846 3.417 5.5 7.4 11.8
C 0.508 2.027 1.931 18.2 -11.7 -5.5
C 1.541 1.044 1.410 46.3 68.5 54.5
C 1.248 0.016 0.691 21.2 -54.2 -22.1
C -0.092 -0.326 0.251 -26.5 -27.2 -47.6
C -0.097 -0.565 -1.317 -1.9 -28.7 47.5
C -1.344 -1.198 -1.944 -59.3 40.1 -1.2
C -0.456 -1.996 -2.871 4.8 2.3 -17.7
C 0.657 -1.828 -1.835 24.8 85.3 -64.2
C -1.091 0.705 0.560 -32.1 35.2 16.8
C -0.799 1.804 1.293 -40.0 0.0 -8.3
H 0.013 0.867 3.754 -4.0 -10.8 -2.1
H 0.849 3.038 1.781 3.3 9.9 -1.2
H 2.605 1.273 1.739 -32.7 -10.6 -12.5
H 2.040 -0.687 0.403 -5.5 7.5 0.2
H -0.400 -1.296 0.679 1.4 4.8 -0.5
H 0.199 0.360 -1.781 4.4 3.9 -10.5
H -2.074 -0.452 -2.424 19.2 -27.5 15.5
H -1.925 -1.830 -1.210 16.4 13.0 -16.6
H -0.784 -2.995 -3.099 0.0 -8.9 -5.5
H -0.231 -1.441 -3.809 -4.4 -9.8 15.1
H 1.655 -1.584 -2.221 -2.6 -10.3 1.5
H 0.699 -2.593 -1.187 1.7 -59.0 58.2
H -2.139 0.616 0.173 26.6 -2.7 6.1
H -1.579 2.571 1.532 14.9 -19.2 -10.1

Bond to hydrogen, length, relaxed length, force on H away from its neighbour:
C2–H13 1.091 1.106 10.3
C3–H14 1.077 1.091 10.5
C4–H15 1.137 1.083 -36.4
C5–H16 1.097 1.084 -8.8
C6–H17 1.104 1.098 -4.8
C7–H18 1.076 1.092 9.1
C8–H19 1.149 1.088 -36.5
C8–H20 1.129 1.092 -26.5
C9–H21 1.076 1.087 9.4
C9–H22 1.113 1.088 -18.5
C10–H23 1.098 1.087 -5.2
C10–H24 1.003 1.091 82.6
C11–H25 1.121 1.084 -26.8
C12–H26 1.120 1.083 -25.7

N#Cc1ccc([C@@H](C#N)CB(O)O)cc1:

Energy above the relaxed shape: 10.5 kcal/mol

24
positions, forces
N -2.524 1.636 4.442 0.9 -6.2 -11.9
C -2.024 1.126 3.524 6.5 10.5 22.4
C -1.281 0.519 2.465 -25.7 1.3 -15.8
C -0.011 0.010 2.642 -24.3 -5.6 -31.8
C 0.570 -0.649 1.566 35.5 0.4 19.2
C -0.035 -0.752 0.341 -11.0 9.1 -5.7
C 0.754 -1.376 -0.786 -18.9 58.9 -28.4
C -0.135 -1.849 -1.831 -2.0 -5.1 -6.4
N -0.813 -2.168 -2.710 -3.5 -0.5 -3.3
C 1.766 -0.318 -1.440 -1.2 -51.5 -14.4
B 1.095 0.947 -2.035 -8.2 42.8 -11.2
O 1.596 2.197 -1.664 1.6 -47.7 4.0
O 0.058 0.942 -2.936 27.3 46.5 22.3
C -1.321 -0.187 0.184 16.6 -32.7 -49.5
C -1.942 0.401 1.216 -29.9 29.6 42.5
H 0.454 0.086 3.566 19.6 2.1 32.4
H 1.591 -1.027 1.722 -11.9 0.1 -5.5
H 1.263 -2.198 -0.428 31.2 -39.3 18.9
H 2.452 -0.044 -0.673 14.5 5.1 13.0
H 2.356 -0.870 -2.255 -17.9 17.2 24.5
H 1.148 2.889 -2.120 -11.5 16.9 -11.1
H -0.284 0.117 -3.168 -17.2 -46.2 -13.0
H -1.846 -0.312 -0.774 7.3 4.0 10.2
H -2.972 0.815 1.137 22.4 -9.8 -1.2

Bond to hydrogen, length, relaxed length, force on H away from its neighbour:
C4–H16 1.037 1.080 37.8
C5–H17 1.100 1.083 -11.9
C7–H18 1.031 1.091 53.3
C10–H19 1.065 1.090 20.0
C10–H20 1.148 1.094 -34.9
O12–H21 0.942 0.961 23.3
O13–H22 0.923 0.960 51.0
C14–H23 1.100 1.082 -12.8
C15–H24 1.113 1.080 -24.3